Computed positions (Å), relaxed positions (Å), forces (meV/Å, ±9) and work on the way back, half of force times distance (meV), a distorted molecule. Atoms in the order of the SMILES, hydrogens last

CSCC(=O)CP(=O)(O)O

{"atoms": ["C", "S", "C", "C", "O", "C", "P", "O", "O", "O", "H", "H", "H", "H", "H", "H", "H", "H", "H"],
 "positions": [[2.363, 0.963, 0.074], [1.08, 1.808, 1.129], [0.44, 0.281, 1.937], [-0.118, -0.558, 0.948], [0.343, -1.678, 0.666], [-1.483, -0.084, 0.201], [-1.627, -0.574, -1.439], [-2.948, -0.235, -2.028], [-0.379, 0.178, -2.158], [-1.352, -2.093, -1.505], [1.899, 0.361, -0.789], [3.087, 0.45, 0.653], [2.923, 1.702, -0.502], [1.28, -0.14, 2.43], [-0.306, 0.777, 2.711], [-1.574, 0.93, 0.481], [-2.268, -0.601, 0.806], [-0.561, 0.711, -2.801], [-0.556, -2.293, -0.816]],
 "relaxed_positions": [[2.348, 1.003, 0.024], [1.122, 1.804, 1.075], [0.464, 0.355, 1.932], [-0.183, -0.564, 0.934], [0.351, -1.617, 0.628], [-1.49, -0.123, 0.312], [-1.646, -0.565, -1.431], [-2.904, -0.194, -2.06], [-0.369, 0.153, -2.067], [-1.318, -2.099, -1.461], [1.877, 0.379, -0.73], [3.041, 0.42, 0.626], [2.89, 1.808, -0.467], [1.253, -0.176, 2.459], [-0.273, 0.738, 2.637], [-1.635, 0.949, 0.421], [-2.3, -0.637, 0.837], [-0.625, 0.665, -2.84], [-0.604, -2.301, -0.827]],
 "forces": [[-1382.0, 563.0, -2123.0], [931.0, -842.0, -890.0], [-340.0, 3739.0, 2563.0], [-2700.0, -3033.0, -2955.0], [-212.0, 1560.0, 298.0], [1823.0, -1463.0, 4169.0], [-2277.0, 1640.0, -3457.0], [1572.0, -137.0, 575.0], [1451.0, -5618.0, 6628.0], [3021.0, -1087.0, 2301.0], [441.0, 426.0, 1749.0], [273.0, -793.0, 629.0], [-191.0, 487.0, 417.0], [425.0, -673.0, 605.0], [1204.0, -1470.0, -1565.0], [-312.0, 1310.0, -625.0], [418.0, 113.0, -625.0], [-2021.0, 4838.0, -5941.0], [-2124.0, 437.0, -1753.0]],
 "work": [[75.0], [45.0], [128.0], [118.0], [41.0], [254.0], [15.0], [23.0], [379.0], [105.0], [51.0], [-3.0], [36.0], [15.0], [106.0], [41.0], [-18.0], [69.0], [59.0]]}

Sum of the work: 1538 meV. Energy above the relaxed shape: 1548 meV